Computed conformers of Cn1nnc2cncc(/N=N/c3nccs3)c21 (gas phase, atoms numbered as in the SMILES, hydrogens last, ±0.1 kcal/mol)

conformer: shape | ΔE (kcal/mol)
1: C8-C9-N10-N11 1°; N10-N11-C12-N13 180° | 0.00
2: C8-C9-N10-N11 -1°; N10-N11-C12-N13 0° | 2.53